# Vibrations of CC(C)(C)[C@@H]1[C@@H](NN)[C@H]2C[C@@H](N)[C@@H](N)[C@@H]([Si](C)(C)C)C[C@]21C#N, C17H35N5Si (calculated, isolated molecules, harmonic)

Vibrational wavenumbers, cm⁻¹: 19, 23, 50, 66, 68, 89, 97, 102, 129, 131, 135, 137, 159, 164, 181, 186, 195, 199, 209, 228, 230, 240, 248, 258, 261, 273, 284, 286, 291, 305, 318, 321, 333, 337, 342, 388, 396, 400, 415, 432, 483, 493, 559, 596, 608, 616, 642, 660, 676, 687, 697, 702, 732, 749, 766, 798, 810, 823, 835, 858, 860, 873, 881, 886, 907, 914, 925, 947, 951, 960, 966, 992, 1004, 1024, 1039, 1044, 1054, 1060, 1074, 1086, 1106, 1124, 1131, 1147, 1152, 1176, 1194, 1204, 1218, 1229, 1241, 1253, 1268, 1275, 1287, 1290, 1292, 1299, 1304, 1314, 1315, 1326, 1336, 1353, 1374, 1377, 1397, 1398, 1399, 1406, 1418, 1420, 1434, 1442, 1456, 1458, 1458, 1470, 1471, 1474, 1477, 1482, 1487, 1492, 1495, 1504, 1515, 1516, 1526, 1640, 1652, 1668, 2268, 2928, 2962, 2979, 2990, 3019, 3022, 3023, 3026, 3027, 3031, 3033, 3034, 3048, 3075, 3091, 3094, 3096, 3099, 3104, 3104, 3105, 3106, 3107, 3108, 3108, 3112, 3113, 3136, 3442, 3471, 3491, 3495, 3576, 3580, 3587
Zero-point energy: 1351.1 kJ/mol
Entropy at 298.15 K (vibrations below 60 cm^-1 counted as 60): 744.1 J/(mol K)
Rotational constants (GHz): 0.324, 0.183, 0.140